Conformers of COC(=O)c1noc(/C=N/[C@]2(C(=O)c3ccon3)NC[C@@H]2CO)n1 (calculated, gas phase, atoms numbered as in the SMILES, hydrogens last, ±0.4 kJ/mol)

conformer: shape | relative energy (kJ/mol)
1: C1-O2-C3-O4 0°; O2-C3-C5-N6 -6°; O7-C8-C9-N10 1°; C9-N10-C11-C12 122°; N10-C11-C12-O13 114° | 0.0
2: C1-O2-C3-O4 0°; O2-C3-C5-N6 0°; O7-C8-C9-N10 2°; C9-N10-C11-C12 122°; N10-C11-C12-O13 109° | 4.8
3: C1-O2-C3-O4 0°; O2-C3-C5-N6 3°; O7-C8-C9-N10 -3°; C9-N10-C11-C12 -99°; N10-C11-C12-O13 -111° | 17.0
4: C1-O2-C3-O4 0°; O2-C3-C5-N6 179°; O7-C8-C9-N10 -1°; C9-N10-C11-C12 -23°; N10-C11-C12-O13 105° | 19.3
5: C1-O2-C3-O4 0°; O2-C3-C5-N6 175°; O7-C8-C9-N10 -2°; C9-N10-C11-C12 -1°; N10-C11-C12-O13 -83° | 28.5